## Computed conformers of CSc1n[nH]c(C=O)n1 (isolated molecules, atoms numbered as in the SMILES, hydrogens last, from a machine-learned potential, ±0.1 kcal/mol)

{"conformer": "1", "shape": "C1-S2-C3-N4 -1°; N5-C6-C7-O8 0°", "energy_above_the_lowest_kcal_per_mol": 0.00}
{"conformer": "2", "shape": "C1-S2-C3-N4 -180°; N5-C6-C7-O8 0°", "energy_above_the_lowest_kcal_per_mol": 0.38}
{"conformer": "3", "shape": "C1-S2-C3-N4 -180°; N5-C6-C7-O8 -180°", "energy_above_the_lowest_kcal_per_mol": 5.29}
{"conformer": "4", "shape": "C1-S2-C3-N4 1°; N5-C6-C7-O8 -180°", "energy_above_the_lowest_kcal_per_mol": 5.55}